Enthalpies of homolysis of CC(=O)NC(=O)NCl (calculated, isolated molecules, 298.15 K, some bonds left out, machine-learned potential, ±0.5 kcal/mol)

| bond | radicals formed | enthalpy of homolysis (kcal/mol) |
| --- | --- | --- |
| N-H | CC(=O)[N]C(=O)NCl + hydrogen atom ([H]) | 115.3 |
| C-N | acetyl radical (C[C]=O) + [NH]C(=O)NCl | 101.7 |
| C-H | [CH2]C(=O)NC(=O)NCl + hydrogen atom ([H]) | 98.2 |
| N-H | CC(=O)NC(=O)[N]Cl + hydrogen atom ([H]) | 96.9 |
| C-C | methyl radical ([CH3]) + O=[C]NC(=O)NCl | 91.4 |
| C-N | CC(=O)N[C]=O + [NH]Cl | 83.3 |
| Cl-N | CC(=O)NC([NH])=O + chlorine atom ([Cl]) | 65.0 |